## Effects of one substituent (calculated, isolated molecules, 298.15 K, machine-learned potential, ±2 kJ/mol)

### Bond dissociation enthalpy

substituent: molecule, product, bond dissociation enthalpy (kJ/mol)
hydroxy: Oc1ccc(C2CC2)cc1, Oc1c[c]c(C2CC2)cc1 + [H], 469
hydroxymethyl: OCc1ccc(C2CC2)cc1, OCc1c[c]c(C2CC2)cc1 + [H], 469
trifluoromethyl: FC(F)(F)c1ccc(C2CC2)cc1, FC(F)(F)c1c[c]c(C2CC2)cc1 + [H], 471
fluoro: Fc1ccc(C2CC2)cc1, Fc1c[c]c(C2CC2)cc1 + [H], 470
cyclopropyl: c1cc(C2CC2)ccc1C1CC1, [c]1cc(C2CC2)ccc1C1CC1 + [H], 468
acetoxy: CC(=O)Oc1ccc(C2CC2)cc1, CC(=O)Oc1c[c]c(C2CC2)cc1 + [H], 473
phenyl: c1ccc(-c2ccc(C3CC3)cc2)cc1, [c]1cc(-c2ccccc2)ccc1C1CC1 + [H], 469
methylthio: CSc1ccc(C2CC2)cc1, CSc1c[c]c(C2CC2)cc1 + [H], 468
dimethylphosphino: CP(C)c1ccc(C2CC2)cc1, CP(C)c1c[c]c(C2CC2)cc1 + [H], 468
tert-butyl: CC(C)(C)c1ccc(C2CC2)cc1, CC(C)(C)c1c[c]c(C2CC2)cc1 + [H], 470
vinyl: C=Cc1ccc(C2CC2)cc1, C=Cc1c[c]c(C2CC2)cc1 + [H], 469
dimethylamino: CN(C)c1ccc(C2CC2)cc1, CN(C)c1c[c]c(C2CC2)cc1 + [H], 467

substituent: molecule, product, bond dissociation enthalpy (kJ/mol)
formyl: O=CCC(=O)OCC(=O)O, O=[C]CC=O + [O]CC(=O)O, 424
ethynyl: C#CCC(=O)OCC(=O)O, C#CC[C]=O + [O]CC(=O)O, 421
azidocarbonyl: [N-]=[N+]=NC(=O)CC(=O)OCC(=O)O, [N-]=[N+]=NC(=O)C[C]=O + [O]CC(=O)O, 423
diazomethyl: [N-]=[N+]=CCC(=O)OCC(=O)O, [N-]=[N+]=CC[C]=O + [O]CC(=O)O, 421
nitrosooxy: O=NOCC(=O)OCC(=O)O, O=[C]CON=O + [O]CC(=O)O, 423
fluoro: O=C(O)COC(=O)CF, [O]CC(=O)O + O=[C]CF, 420
methoxy: COCC(=O)OCC(=O)O, COC[C]=O + [O]CC(=O)O, 419
isopropyl: CC(C)CC(=O)OCC(=O)O, CC(C)C[C]=O + [O]CC(=O)O, 424
peroxycarboxy: O=C(O)COC(=O)CC(=O)OO, [O]CC(=O)O + O=[C]CC(=O)OO, 425
acetyl: CC(=O)CC(=O)OCC(=O)O, CC(=O)C[C]=O + [O]CC(=O)O, 425
H: CC(=O)OCC(=O)O, C[C]=O + [O]CC(=O)O, 423
ethyl: CCCC(=O)OCC(=O)O, CCC[C]=O + [O]CC(=O)O, 424

### Proton affinity

substituent: molecule, product, proton affinity (kJ/mol)
hydroxymethyl: C#CCC(=O)OCCO, C#CCC(=O)[OH+]CCO, 762
phenyl: C#CCC(=O)OCc1ccccc1, C#CCC(=O)[OH+]Cc1ccccc1, 762
cyclopropyl: C#CCC(=O)OCC1CC1, C#CCC(=O)[OH+]CC1CC1, 759
hydroxy: C#CCC(=O)OCO, C#CCC(=O)[OH+]CO, 726
acetyl: C#CCC(=O)OCC(C)=O, C#CCC(=O)[OH+]CC(C)=O, 762
fluoro: C#CCC(=O)OCF, C#CCC(=O)[OH+]CF, 726
allyl: C#CCC(=O)OCCC=C, C#CCC(=O)[OH+]CCC=C, 760
trifluoromethyl: C#CCC(=O)OCC(F)(F)F, C#CCC(=O)[OH+]CC(F)(F)F, 715
benzyl: C#CCC(=O)OCCc1ccccc1, C#CCC(=O)[OH+]CCc1ccccc1, 794
carboxy: C#CCC(=O)OCC(=O)O, C#CCC(=O)[OH+]CC(=O)O, 739
mercapto: C#CCC(=O)OCS, C#CCC(=O)[OH+]CS, 744
methylsulfonyl: C#CCC(=O)OCS(C)(=O)=O, C#CCC(=O)[OH+]CS(C)(=O)=O, 746